# Computed reaction enthalpies from bond strengths (gas phase, 298.15 K, bond dissociation enthalpies in kJ/mol, ±2 kJ/mol)

COCC(=O)Nc1nnco1 + hydrogen ([H][H]) -> c1nnco1 + COCC(N)=O
Broken: C-N in COCC(=O)Nc1nnco1 506.7, H-H in hydrogen ([H][H]) 435.4
Formed: C-H in c1nnco1 507.6, N-H in COCC(N)=O 482.9
ΔH = 942.1 - 990.5 = -48.4 kJ/mol